Enthalpies of isomers (computed, gas phase, 298.15 K):

C9H18BrN (±2 kJ/mol):

{"isomer": "CC(C)(C)C1CCN(Br)CC1", "delta_h_relative_to_the_lowest_isomer_listed_kj_per_mol": 112.0}
{"isomer": "CC(C)(C)N1CCC(Br)CC1", "delta_h_relative_to_the_lowest_isomer_listed_kj_per_mol": 48.8}
{"isomer": "C[C@H]1CC[C@@](Br)(C(C)(C)C)N1", "delta_h_relative_to_the_lowest_isomer_listed_kj_per_mol": 2.2}
{"isomer": "CC(C)(C)[C@H]1CCC[C@H](Br)N1", "delta_h_relative_to_the_lowest_isomer_listed_kj_per_mol": 0.0}

C12H20BrN3O2S (±3 kJ/mol):

{"isomer": "O=[N+]([O-])[C@H]1CCCCCC[C@H]1/N=N/[C@@H]1CSC[C@H]1Br", "delta_h_relative_to_the_lowest_isomer_listed_kj_per_mol": 246.9}
{"isomer": "C[C@H]1N[C@H]2CC[C@](N(C)C)(S(C)(=O)=O)[C@@]2(Br)[C@H]1C#N", "delta_h_relative_to_the_lowest_isomer_listed_kj_per_mol": 0.0}

C7H11NO (±0.8 kJ/mol):

{"isomer": "C#C[C@H]1CCC[C@@H](O)N1", "delta_h_relative_to_the_lowest_isomer_listed_kj_per_mol": 2.2}
{"isomer": "C#C[C@H]1CCC[C@H](O)N1", "delta_h_relative_to_the_lowest_isomer_listed_kj_per_mol": 0.0}